Computed effects of one substituent (gas phase, 298.15 K, machine-learned potential, ±0.02 eV)

Addition of methanol to the carbonyl group with CO

substituent	molecule	product	reaction enthalpy (eV)
allyl	C=CCCC(=O)C(=O)O	C=CCCC(O)(OC)C(=O)O	-0.470
4-methoxyphenyl	COc1ccc(CC(=O)C(=O)O)cc1	COc1ccc(CC(O)(OC)C(=O)O)cc1	-0.515
4-aminophenyl	Nc1ccc(CC(=O)C(=O)O)cc1	COC(O)(Cc1ccc(N)cc1)C(=O)O	-0.507
methylsulfinyl	CS(=O)CC(=O)C(=O)O	COC(O)(CS(C)=O)C(=O)O	-0.564
nitro	O=C(O)C(=O)C[N+](=O)[O-]	COC(O)(C[N+](=O)[O-])C(=O)O	-0.719
hydroxymethyl	O=C(O)C(=O)CCO	COC(O)(CCO)C(=O)O	-0.574
cyclopropyl	O=C(O)C(=O)CC1CC1	COC(O)(CC1CC1)C(=O)O	-0.518
trifluoromethyl	O=C(O)C(=O)CC(F)(F)F	COC(O)(CC(F)(F)F)C(=O)O	-0.478

Bond dissociation enthalpy

substituent	molecule	product	bond dissociation enthalpy (eV)
amino	NCNC(=O)NCCc1ccccc1	N[CH]NC(=O)NCCc1ccccc1 + [H]	3.980
nitro	O=C(NCCc1ccccc1)NC[N+](=O)[O-]	O=C(N[CH][N+](=O)[O-])NCCc1ccccc1 + [H]	3.849
aminomethyl	NCCNC(=O)NCCc1ccccc1	NC[CH]NC(=O)NCCc1ccccc1 + [H]	3.993
fluoro	O=C(NCF)NCCc1ccccc1	O=C(N[CH]F)NCCc1ccccc1 + [H]	4.289
cyclopropyl	O=C(NCCc1ccccc1)NCC1CC1	O=C(N[CH]C1CC1)NCCc1ccccc1 + [H]	4.008
isopropyl	CC(C)CNC(=O)NCCc1ccccc1	CC(C)[CH]NC(=O)NCCc1ccccc1 + [H]	4.157
methoxy	COCNC(=O)NCCc1ccccc1	CO[CH]NC(=O)NCCc1ccccc1 + [H]	4.205
chloro	O=C(NCCl)NCCc1ccccc1	O=C(N[CH]Cl)NCCc1ccccc1 + [H]	4.180

Deprotonation enthalpy

substituent	molecule	product	deprotonation enthalpy (eV)
vinyl	C=CCN(C)C(=O)CCN	C=CCN(C)C(=O)[CH-]CN	16.026
hydroxy	CN(CO)C(=O)CCN	CN(CO)C(=O)[CH-]CN	15.755
mercapto	CN(CS)C(=O)CCN	CN(CS)C(=O)[CH-]CN	15.764
hydroxymethyl	CN(CCO)C(=O)CCN	CN(CCO)C(=O)[CH-]CN	15.805
methyl	CCN(C)C(=O)CCN	CCN(C)C(=O)[CH-]CN	16.100
aminomethyl	CN(CCN)C(=O)CCN	CN(CCN)C(=O)[CH-]CN	16.081
H	CN(C)C(=O)CCN	CN(C)C(=O)[CH-]CN	16.097
carboxy	CN(CC(=O)O)C(=O)CCN	CN(CC(=O)O)C(=O)[CH-]CN	15.582